## Isomers of C14H20N4O3 (calculated, gas phase, 298.15 K, ±4 kJ/mol)

isomer                                                   ΔH relative to the lowest isomer listed (kJ/mol)
CC(C)[C@@H]1C[C@@H]2CNC[C@H](OC(=O)c3cnncn3)[C@@H]2O1    0
O=C(N[C@@H](O)c1nc2c(o1)NCC2)[C@H]1[C@@H]2CCCCN[C@@H]21  28
CC(=O)N[C@@]1(CCO)CN1/C=C\C=C\CNc1cnoc1                  214
CC(=O)NNC1(C#Cc2onc(NO)c2C)CCCCC1                        312